Relaxed molecules, computed positions (Å). Atoms in the order of the SMILES, hydrogens last

## C=C(CO)CO/C=C\c1ccc(C(F)(F)F)cc1

Double bonds: C1=C2, C7=C8
Aromatic bonds: C9:C10, C9:C18, C10:C11, C11:C12, C12:C17, C17:C18

Angles: C1–C2–C3 122°, C1–C2–C5 122°, C3–C2–C5 116°, C2–C3–O4 112°, C2–C5–O6 111°, C5–O6–C7 114°, O6–C7–C8 124°, C7–C8–C9 129°, C8–C9–C10 118°, C8–C9–C18 124°, C10–C9–C18 118°, C9–C10–C11 121°, C10–C11–C12 120°, C11–C12–C13 121°, C11–C12–C17 120°, C13–C12–C17 119°, C12–C13–F14 112°, C12–C13–F15 112°, C12–C13–F16 112°, F14–C13–F15 107°, F14–C13–F16 106°, F15–C13–F16 107°, C12–C17–C18 120°, C9–C18–C17 120°

C1: at (1.210, -0.384, -4.390)
C2: at (0.353, -0.655, -3.405)
C3: at (0.385, -1.953, -2.651)
O4: at (-0.828, -2.680, -2.810)
C5: at (-0.715, 0.316, -2.996)
O6: at (-0.610, 0.647, -1.608)
C7: at (0.457, 1.421, -1.298)
C8: at (0.876, 1.648, -0.045)
C9: at (0.355, 1.113, 1.210)
C10: at (0.985, 1.497, 2.400)
C11: at (0.555, 1.024, 3.632)
C12: at (-0.522, 0.151, 3.691)
C13: at (-1.003, -0.398, 4.998)
F14: at (-0.781, -1.719, 5.093)
F15: at (-0.401, 0.175, 6.044)
F16: at (-2.322, -0.225, 5.155)
C17: at (-1.165, -0.243, 2.520)
C18: at (-0.735, 0.232, 1.291)
H19: at (1.180, 0.558, -4.922)
H20: at (1.964, -1.099, -4.688)
H21: at (1.247, -2.546, -2.967)
H22: at (0.471, -1.764, -1.583)
H23: at (-0.905, -2.924, -3.735)
H24: at (-1.700, -0.130, -3.099)
H25: at (-0.666, 1.226, -3.598)
H26: at (0.964, 1.881, -2.139)
H27: at (1.720, 2.321, 0.037)
H28: at (1.824, 2.178, 2.355)
H29: at (1.054, 1.333, 4.538)
H30: at (-2.005, -0.921, 2.571)
H31: at (-1.243, -0.076, 0.392)

## CC(C)/C=C/C=O

Double bonds: C4=C5, C6=O7

Angles: C1–C2–C3 111°, C1–C2–C4 110°, C3–C2–C4 110°, C2–C4–C5 126°, C4–C5–C6 121°, C5–C6–O7 124°

C1: at (-1.025, -0.958, -1.393)
C2: at (-0.459, -0.728, 0.007)
C3: at (0.445, -1.889, 0.418)
C4: at (0.302, 0.557, 0.048)
C5: at (0.007, 1.618, 0.808)
C6: at (0.834, 2.826, 0.754)
O7: at (0.627, 3.825, 1.408)
H8: at (-1.678, -0.141, -1.697)
H9: at (-0.216, -1.037, -2.121)
H10: at (-1.595, -1.886, -1.426)
H11: at (-1.287, -0.655, 0.716)
H12: at (0.853, -1.740, 1.416)
H13: at (1.278, -1.986, -0.280)
H14: at (-0.111, -2.826, 0.409)
H15: at (1.171, 0.620, -0.607)
H16: at (-0.840, 1.628, 1.482)
H17: at (1.691, 2.775, 0.057)